Isomers (calculated, isolated molecules, 298.15 K)

C14H17NO (±0.7 kcal/mol):

isomer: enthalpy above the lowest of these (kcal/mol)
C#C[C@@]1(OCC)C[C@@H]2c3c[nH]cc3CC[C@@H]21: 63.2
C#C[C@@]1(C)CC[C@H](COc2ccccn2)C1: 39.3
CCOc1c(NC)ccc2ccc(C)cc12: 0.0

C15H18 (±0.2 kcal/mol):

C#C[C@@H]1CCC[C@@H](Cc2ccccc2)C1: 0.2
C#C[C@@H]1CCC[C@H](Cc2ccccc2)C1: 0.0

C17H20N2O (±0.3 kcal/mol):

COc1ccccc1/N=C(/c1ccncc1)C(C)(C)C: 6.1
COc1ccccc1/N=C(\c1ccncc1)C(C)(C)C: 0.0

C9H7BrO2 (±0.5 kcal/mol):

COc1ccc2cc(Br)oc2c1: 10.9
OCc1cc2ccc(Br)cc2o1: 0.0

C15H28N2O5 (±0.3 kcal/mol):

CO[C@@H]1CCC[C@@H]2[C@@H]1CC[C@@H]2C(C)(C)[C@@](NO)(OC)[N+](=O)[O-]: 6.9
CO[C@@H]1CCC[C@@H]2[C@H]1CC[C@@H]2C(C)(C)[C@@](NO)(OC)[N+](=O)[O-]: 1.3
CO[C@@H]1CCC[C@@H]2[C@@H]1CC[C@H]2C(C)(C)[C@](NO)(OC)[N+](=O)[O-]: 0.2
CO[C@@H]1CCC[C@@H]2[C@H]1CC[C@H]2C(C)(C)[C@](NO)(OC)[N+](=O)[O-]: 0.0

C14H24N2O2 (±0.3 kcal/mol):

CO[C@@]1(NC(C)=O)C[C@@]23CC[C@H]2C[C@H]3CCCN1: 47.2
CO[C@@]1(NC(C)=O)C[C@]23CC[C@@H]2C[C@@H]3CCCN1: 43.5
CO[C@@]1(NC(C)=O)C[C@@]23CC[C@@H]2C[C@@H]3CCCN1: 1.0
CO[C@@]1(NC(C)=O)C[C@@]23CC[C@@H]2C[C@H]3CCCN1: 0.0